Computed enthalpies of isomers (isolated molecules, 298.15 K)

C6H13NO2 (±1.7 kJ/mol):

{"isomer": "CN(C)COC[C@H]1CO1", "enthalpy_above_the_lowest_of_these_kj_per_mol": 240.3}
{"isomer": "CC(=O)CCOCCN", "enthalpy_above_the_lowest_of_these_kj_per_mol": 81.0}
{"isomer": "CC(C)COCC(N)=O", "enthalpy_above_the_lowest_of_these_kj_per_mol": 0.0}

C15H12N4O3S2 (±4 kJ/mol):

{"isomer": "CC(=O)c1cccc2nc(Sc3ccc(S(C)(=O)=O)nc3)nnc12", "enthalpy_above_the_lowest_of_these_kj_per_mol": 66.2}
{"isomer": "CS(=O)(=O)c1c(Sc2nncc3ncccc23)cccc1C(N)=O", "enthalpy_above_the_lowest_of_these_kj_per_mol": 0.0}

C6H6FNO (±0.8 kJ/mol):

{"isomer": "N#CC/C=C\\[C@H](F)C=O", "enthalpy_above_the_lowest_of_these_kj_per_mol": 8.9}
{"isomer": "N#CC/C=C/[C@H](F)C=O", "enthalpy_above_the_lowest_of_these_kj_per_mol": 0.0}

C12H10ClF3O (±3 kJ/mol):

{"isomer": "C=C(CO/C=C\\c1ccc(Cl)cc1)C(F)(F)F", "enthalpy_above_the_lowest_of_these_kj_per_mol": 116.8}
{"isomer": "O=C(/C=C/CCl)Cc1ccc(C(F)(F)F)cc1", "enthalpy_above_the_lowest_of_these_kj_per_mol": 28.2}
{"isomer": "FC(F)(F)OC1=CCC[C@H]1c1ccc(Cl)cc1", "enthalpy_above_the_lowest_of_these_kj_per_mol": 20.4}
{"isomer": "FC(F)(F)O[C@H]1CCC=C1c1ccc(Cl)cc1", "enthalpy_above_the_lowest_of_these_kj_per_mol": 0.0}

C18H35N3O (±1.3 kJ/mol):

{"isomer": "C[C@H]([C@H]1CCC[C@@]2(C(C)(C)C)N[C@H](NO)C[C@H]12)[C@H]1CCCN1", "enthalpy_above_the_lowest_of_these_kj_per_mol": 48.4}
{"isomer": "C[C@H]([C@H]1CCC[C@@]2(C(C)(C)C)N[C@H](NO)C[C@H]12)[C@@H]1CCCN1", "enthalpy_above_the_lowest_of_these_kj_per_mol": 38.6}
{"isomer": "C[C@H]([C@H]1CCC[C@@]2(C(C)(C)C)N[C@H](NO)C[C@@H]12)[C@H]1CCCN1", "enthalpy_above_the_lowest_of_these_kj_per_mol": 3.5}
{"isomer": "C[C@H]([C@@H]1CCC[C@]2(C(C)(C)C)N[C@H](NO)C[C@H]12)[C@H]1CCCN1", "enthalpy_above_the_lowest_of_these_kj_per_mol": 0.0}

C13H24N5O2P (±1.3 kJ/mol):

{"isomer": "CC[P@](C)[C@@H]1[C@H](C=O)CCC[C@]1(CCc1nnn[nH]1)NO", "enthalpy_above_the_lowest_of_these_kj_per_mol": 8.6}
{"isomer": "CC[P@](C)[C@H]1[C@@H](C=O)CCC[C@]1(CCc1nnn[nH]1)NO", "enthalpy_above_the_lowest_of_these_kj_per_mol": 6.1}
{"isomer": "CC[P@](C)[C@H]1[C@H](C=O)CCC[C@]1(CCc1nnn[nH]1)NO", "enthalpy_above_the_lowest_of_these_kj_per_mol": 0.5}
{"isomer": "CC[P@](C)[C@H]1[C@@H](C=O)CCC[C@@]1(CCc1nnn[nH]1)NO", "enthalpy_above_the_lowest_of_these_kj_per_mol": 0.0}

C9H17N5O3S (±3 kJ/mol):

{"isomer": "CN(CS(=O)(=O)[C@H]1CCCCCO1)c1nn[nH]n1", "enthalpy_above_the_lowest_of_these_kj_per_mol": 212.5}
{"isomer": "CO/N=C(\\N)[C@]12NCC[C@H]1N[C@](SC)(C(N)=O)O2", "enthalpy_above_the_lowest_of_these_kj_per_mol": 105.8}
{"isomer": "CCc1nc(S(N)(=O)=O)[nH]c1NC(=O)CN(C)C", "enthalpy_above_the_lowest_of_these_kj_per_mol": 0.0}

C8H14O3 (±0.9 kJ/mol):

{"isomer": "O=C[C@H](O)[C@H](O)CC1CCC1", "enthalpy_above_the_lowest_of_these_kj_per_mol": 3.9}
{"isomer": "O=C[C@H](O)[C@@H](O)CC1CCC1", "enthalpy_above_the_lowest_of_these_kj_per_mol": 0.0}